Calculated positions (Å) and forces (eV/Å, ±0.009), a distorted molecule. Atoms in the order of the SMILES, hydrogens last

**C=CCC[C@H](F)C(=O)OC**

Energy above the relaxed shape: 5.182 eV

C1: at (3.080, -0.216, 1.706); force (-4.602, -15.608, 7.095)
C2: at (1.839, -0.426, 2.143); force (-3.395, 1.257, 0.297)
C3: at (0.706, 0.722, 1.897); force (0.532, -2.506, 4.131)
C4: at (-0.420, 0.281, 1.003); force (1.275, -2.783, 0.424)
C5: at (0.199, 0.069, -0.339); force (-5.448, -0.916, -1.927)
F6: at (0.593, 1.229, -0.793); force (2.203, 2.933, -1.101)
C7: at (-1.104, -0.292, -1.365); force (6.210, -16.260, 16.105)
O8: at (-1.574, -1.481, -1.174); force (0.623, 3.256, -0.217)
O9: at (-1.342, 0.381, -2.206); force (-4.102, 12.148, -13.360)
C10: at (-2.392, -0.033, -3.032); force (-1.732, -0.870, -5.094)
H11: at (3.784, -1.104, 1.829); force (-0.691, 1.408, -0.086)
H12: at (3.408, 0.497, 1.357); force (5.321, 12.898, -6.441)
H13: at (1.331, -1.337, 2.739); force (1.876, 1.847, -1.704)
H14: at (1.094, 1.645, 1.557); force (0.742, 0.736, -0.476)
H15: at (0.306, 0.925, 2.964); force (0.435, -0.160, -1.583)
H16: at (-1.103, 1.066, 1.004); force (-1.490, 1.205, -0.477)
H17: at (-0.951, -0.692, 1.229); force (0.688, 1.086, 0.347)
H18: at (0.940, -0.698, -0.414); force (0.374, -0.424, -0.026)
H19: at (-3.340, -0.206, -2.560); force (0.042, -0.021, 0.957)
H20: at (-2.640, 0.692, -3.903); force (1.113, -0.524, 1.869)
H21: at (-2.148, -1.001, -3.598); force (0.026, 1.295, 1.269)